# Reaction energies, calculated (isolated molecules, 298.15 K, ±3 kJ/mol)

reaction: reaction enthalpy (kJ/mol)
N#COCc1ncno1 + water (O) → NC(=O)OCc1ncno1: -186
N#COCc1ncno1 + methane (C) → COC#N + Cc1ncno1: -15
N#COCc1ncno1 + chlorine (ClCl) → N#COCc1nc(Cl)no1 + hydrogen chloride (Cl): -103
N#COCc1ncno1 + chlorine (ClCl) → N#COC(Cl)c1ncno1 + hydrogen chloride (Cl): -103
N#COCc1ncno1 + nitric acid (O[N+](=O)[O-]) → N#COCc1nc([N+](=O)[O-])no1 + water (O): -65